Reaction enthalpies from bond strengths (computed, gas phase, 298.15 K, bond dissociation enthalpies in kcal/mol, ±0.5 kcal/mol)

CSC1COC(=O)C1N + Br -> NBr + CSC1COC(=O)C1; broken N-C in CSC1COC(=O)C1N 80.9, Br-H in Br 87.2; formed N-Br in NBr 52.1, C-H in CSC1COC(=O)C1 94.1; ΔH 168.1 - 146.2 = 21.9 kcal/mol